Calculated positions (Å) and forces (eV/Å, ±0.009), distorted molecules. Atoms in the order of the SMILES, hydrogens last

COCC(O)(O)c1ccccc1

Energy above the relaxed shape: 0.515 eV

atom x y z Fx Fy Fz
C1 -1.399 -2.933 -1.749 0.001 -0.003 -0.038
O2 -1.732 -1.555 -1.678 0.089 -0.029 -0.064
C3 -0.655 -0.728 -1.291 0.126 -0.012 -0.090
C4 -0.683 -0.469 0.217 -1.151 -0.625 -0.371
O5 -0.291 -1.683 0.832 0.010 0.173 0.030
O6 -2.050 -0.190 0.538 6.293 5.786 5.207
C7 0.255 0.661 0.577 -0.486 0.086 0.146
C8 -0.215 1.964 0.732 0.019 0.009 0.013
C9 0.673 2.997 1.013 -0.027 -0.025 -0.016
C10 2.034 2.739 1.132 0.000 -0.001 0.000
C11 2.506 1.441 0.973 -0.009 0.001 -0.010
C12 1.620 0.405 0.698 -0.020 -0.076 -0.004
H13 -1.084 -3.316 -0.780 -0.005 -0.010 0.006
H14 -2.293 -3.453 -2.082 0.018 0.019 0.013
H15 -0.601 -3.092 -2.478 -0.007 -0.010 0.008
H16 -0.782 0.228 -1.798 -0.001 -0.026 0.016
H17 0.307 -1.162 -1.573 -0.007 0.007 -0.023
H18 -0.411 -1.560 1.779 0.005 -0.019 0.005
H19 -2.561 -0.694 0.082 -4.809 -5.246 -4.828
H20 -1.273 2.157 0.644 -0.032 -0.014 -0.005
H21 0.300 4.003 1.142 -0.007 0.019 0.001
H22 2.722 3.544 1.348 -0.001 -0.001 0.003
H23 3.563 1.233 1.067 -0.006 -0.003 -0.002
H24 1.981 -0.607 0.589 0.006 -0.001 0.002

CS/C=C/N=[N+]=[N-]

Energy above the relaxed shape: 0.548 eV

atom x y z Fx Fy Fz
C1 -0.171 2.188 1.484 -3.280 -1.189 -0.640
S2 -0.643 1.572 -0.202 0.045 2.639 0.110
C3 -0.531 -0.077 -0.026 0.144 -3.158 0.350
C4 0.132 -0.881 -0.907 -1.323 1.760 1.891
N5 -0.002 -2.234 -0.754 1.656 -2.692 -1.723
N6 0.742 -2.886 -1.603 -2.237 1.748 1.987
N7 1.250 -3.552 -2.346 0.656 -0.686 -0.518
H8 0.765 1.869 1.717 3.090 -0.091 0.250
H9 -0.398 3.244 1.526 0.250 0.039 0.111
H10 -0.769 1.596 2.203 -0.296 0.686 -0.293
H11 -1.116 -0.610 0.757 0.461 0.540 -0.457
H12 0.680 -0.463 -1.695 0.834 0.404 -1.066

CO[C@@H]1CO[C@@H](P(C)(C)=O)C1

Energy above the relaxed shape: 0.373 eV

atom x y z Fx Fy Fz
C1 -0.370 2.668 -2.518 -2.774 0.529 1.373
O2 -0.870 1.359 -2.169 -0.023 2.011 -0.602
C3 0.182 0.556 -1.849 1.029 -2.533 1.316
C4 -0.350 -0.878 -1.742 0.146 0.135 -0.002
O5 -0.714 -1.066 -0.371 -0.238 -0.845 -0.399
C6 -0.362 0.071 0.367 0.343 -0.326 1.712
P7 0.170 -0.469 2.082 -0.938 -0.006 -1.438
C8 -1.249 -1.365 2.694 -0.836 0.617 0.371
C9 1.395 -1.715 1.809 1.326 -0.382 0.113
O10 0.607 0.661 2.895 0.340 0.829 0.729
C11 0.738 0.733 -0.406 -0.676 2.775 -0.442
H12 0.004 3.202 -1.637 0.117 -0.222 -0.119
H13 0.361 2.624 -3.263 1.153 -0.225 -1.190
H14 -1.255 3.246 -2.871 0.710 -0.477 0.105
H15 0.980 0.568 -2.562 0.514 0.375 -0.747
H16 -1.231 -0.980 -2.359 -0.225 -0.102 -0.178
H17 0.395 -1.632 -2.039 -0.140 0.251 0.178
H18 -1.232 0.722 0.503 0.087 0.166 -0.083
H19 -1.018 -1.808 3.660 0.008 -0.046 0.038
H20 -2.096 -0.661 2.826 0.555 -0.248 0.035
H21 -1.592 -2.116 2.003 0.103 -0.375 -0.295
H22 1.065 -2.475 1.111 -0.124 -0.036 -0.171
H23 2.335 -1.252 1.434 -0.636 -0.301 0.276
H24 1.624 -2.212 2.768 -0.072 0.287 -0.330
H25 0.833 1.847 -0.160 -0.015 -1.591 -0.155
H26 1.701 0.268 -0.271 0.266 -0.258 -0.095

O=CC/N=C\Br

Energy above the relaxed shape: 1.045 eV

atom x y z Fx Fy Fz
O1 -2.383 1.593 -0.148 2.580 -4.816 1.739
C2 -1.713 0.522 0.212 -0.704 8.431 -4.248
C3 -0.294 0.436 -0.254 2.102 -1.328 -0.429
N4 0.378 -0.714 0.388 -4.653 0.420 0.345
C5 1.491 -1.142 0.299 2.225 2.055 -1.243
Br6 2.817 -0.061 -0.683 0.428 -0.348 -0.199
H7 -2.131 -0.193 0.765 -1.710 -3.011 2.279
H8 0.370 1.293 0.016 -1.035 -0.117 -0.405
H9 -0.244 0.270 -1.381 -0.160 0.438 1.333
H10 1.914 -1.868 0.894 0.928 -1.726 0.829